# Computed conformers of C[C@@H](C=[N+]=[N-])CS(C)(=O)=O (isolated molecules, atoms numbered as in the SMILES, hydrogens last, ±0.1 kcal/mol)

{"conformer": "1", "shape": "C1-C2-C3-N4 0°; C1-C2-C6-S7 162°; C2-C6-S7-C8 180°", "relative_energy_kcal_per_mol": 0.00}
{"conformer": "2", "shape": "C1-C2-C3-N4 -138°; C1-C2-C6-S7 170°; C2-C6-S7-C8 86°", "relative_energy_kcal_per_mol": 0.01}
{"conformer": "3", "shape": "C1-C2-C3-N4 22°; C1-C2-C6-S7 68°; C2-C6-S7-C8 166°", "relative_energy_kcal_per_mol": 0.42}
{"conformer": "4", "shape": "C1-C2-C3-N4 0°; C1-C2-C6-S7 163°; C2-C6-S7-C8 -73°", "relative_energy_kcal_per_mol": 0.47}
{"conformer": "5", "shape": "C1-C2-C3-N4 -153°; C1-C2-C6-S7 67°; C2-C6-S7-C8 165°", "relative_energy_kcal_per_mol": 0.57}